# Conformers of COC(=O)C1CCN(C(F)(F)F)CC1, calculated (isolated molecules, atoms numbered as in the SMILES, hydrogens last, machine-learned potential, ±0.4 kJ/mol)

| conformer | shape | relative energy (kJ/mol) |
| --- | --- | --- |
| 1 | C1-O2-C3-O4 0°; O2-C3-C5-C6 174°; C7-N8-C9-F10 56°; C3 on C5 equatorial; C9 on N8 equatorial | 0.00 |
| 2 | C1-O2-C3-O4 1°; O2-C3-C5-C6 -173°; C7-N8-C9-F10 63°; C3 on C5 axial; C9 on N8 equatorial | 1.10 |
| 3 | C1-O2-C3-O4 0°; O2-C3-C5-C6 -62°; C7-N8-C9-F10 176°; C3 on C5 equatorial; C9 on N8 equatorial | 3.09 |
| 4 | C1-O2-C3-O4 -1°; O2-C3-C5-C6 56°; C7-N8-C9-F10 51°; C3 on C5 axial; C9 on N8 axial | 8.16 |
| 5 | C1-O2-C3-O4 1°; O2-C3-C5-C6 -169°; C7-N8-C9-F10 169° | 23.31 |